# Enthalpies of isomers, computed (isolated molecules, 298.15 K)

## C11H15NO2 (±0.6 kcal/mol)

isomer: enthalpy above the lowest of these (kcal/mol)
- C#CC[C@@H](C=C)OC/C=C\NC(C)=O: 52.9
- N=C(CC1CCC1)OCc1ccco1: 29.4
- CC(=O)[C@@H](CN)COc1ccccc1: 0.0

## C8H6N6 (±0.2 kcal/mol)

- c1ccc(/N=N\c2nccnn2)nc1: 4.1
- c1ccc(/N=N/c2nccnn2)nc1: 0.0